Reaction enthalpies from bond strengths, calculated (isolated molecules, 298.15 K, bond dissociation enthalpies in kcal/mol, ±0.5 kcal/mol)

FCC=NCC1CC1 + hydrogen bromide, Br -> FCBr + C=NCC1CC1; broken C-C in FCC=NCC1CC1 89.8, Br-H in hydrogen bromide, Br 87.2; formed C-Br in FCBr 69.8, C-H in C=NCC1CC1 96.9; ΔH 177.0 - 166.7 = 10.3 kcal/mol

OCc1ccnnc1 + hydrogen, [H][H] -> c1ccnnc1 + methanol, CO; broken C-C in OCc1ccnnc1 98.1, H-H in hydrogen, [H][H] 104.1; formed C-H in c1ccnnc1 111.2, C-H in methanol, CO 96.0; ΔH 202.2 - 207.2 = -5.0 kcal/mol